Isomers, calculated (gas phase, 298.15 K)

C9H9Cl (±1.9 kJ/mol):

{"isomer": "C=C(C)c1cccc(Cl)c1", "enthalpy_above_the_lowest_of_these_kj_per_mol": 0.0}
{"isomer": "C=Cc1ccc(CCl)cc1", "enthalpy_above_the_lowest_of_these_kj_per_mol": 8.5}
{"isomer": "CC#C[C@H]1C=C[C@H](Cl)C=C1", "enthalpy_above_the_lowest_of_these_kj_per_mol": 203.6}

C12H16N2O (±1 kJ/mol):

{"isomer": "C=C[C@@H](O/C=C\\c1ccncc1)N(C)C", "enthalpy_above_the_lowest_of_these_kj_per_mol": 0.0}
{"isomer": "C=C[C@@H](O/C=C/c1ccncc1)N(C)C", "enthalpy_above_the_lowest_of_these_kj_per_mol": 11.1}

C6H9NO (±0.8 kJ/mol):

{"isomer": "C=C(N)/C=C/C(C)=O", "enthalpy_above_the_lowest_of_these_kj_per_mol": 0.0}
{"isomer": "C=C(N)/C=C\\C(C)=O", "enthalpy_above_the_lowest_of_these_kj_per_mol": 11.0}

C11H21F4NO3SSi (±1.3 kJ/mol):

{"isomer": "C[Si](C)(C)CS(=O)(=O)[C@@H]1CC[C@@](F)(OC(F)(F)F)CNC1", "enthalpy_above_the_lowest_of_these_kj_per_mol": 0.0}
{"isomer": "C[Si](C)(C)CS(=O)(=O)[C@@H]1CC[C@](F)(OC(F)(F)F)CNC1", "enthalpy_above_the_lowest_of_these_kj_per_mol": 3.2}

C6H9N3O (±0.8 kJ/mol):

{"isomer": "CC(=O)NC/C=N/CC#N", "enthalpy_above_the_lowest_of_these_kj_per_mol": 0.0}
{"isomer": "CC(=O)NC/C=N\\CC#N", "enthalpy_above_the_lowest_of_these_kj_per_mol": 14.8}

C9H19NO (±0.9 kJ/mol):

{"isomer": "CN(C)/C=C(\\O)CC(C)(C)C", "enthalpy_above_the_lowest_of_these_kj_per_mol": 0.0}
{"isomer": "CN(C)/C=C(/O)CC(C)(C)C", "enthalpy_above_the_lowest_of_these_kj_per_mol": 20.3}